## Conformers, calculated (isolated molecules, atoms numbered as in the SMILES, hydrogens last, ±0.1 kcal/mol)

### C=C[C@@H]1CO[C@H](C(C)(C)C)C1

| conformer | shape | relative energy (kcal/mol) |
| --- | --- | --- |
| 1 | C1-C2-C3-C4 -121°; O5-C6-C7-C8 179° | 0.00 |
| 2 | C1-C2-C3-C4 -129°; O5-C6-C7-C8 -59° | 0.46 |
| 3 | C1-C2-C3-C4 123°; O5-C6-C7-C8 -58° | 0.87 |
| 4 | C1-C2-C3-C4 -8°; O5-C6-C7-C8 -59° | 1.18 |
| 5 | C1-C2-C3-C4 9°; O5-C6-C7-C8 60° | 1.54 |

### c1cc(CCC[C@@H]2CC[C@@H]3C[C@@H]4CCC[C@@H]4SCC[C@H]3C2)ns1

| conformer | shape | relative energy (kcal/mol) |
| --- | --- | --- |
| 1 | C2-C3-C4-C5 64°; C3-C4-C5-C6 62°; C4-C5-C6-C7 -179°; C5-C6-C7-C8 -178°; C6 on C7 axial; C11 on C10 equatorial; C19 on C20 equatorial | 0.00 |
| 2 | C2-C3-C4-C5 -138°; C3-C4-C5-C6 64°; C4-C5-C6-C7 -157°; C5-C6-C7-C8 -168° | 6.01 |
| 3 | C2-C3-C4-C5 -76°; C3-C4-C5-C6 -177°; C4-C5-C6-C7 -177°; C5-C6-C7-C8 -56° | 7.29 |
| 4 | C2-C3-C4-C5 104°; C3-C4-C5-C6 -64°; C4-C5-C6-C7 -178°; C5-C6-C7-C8 -164° | 7.42 |
| 5 | C2-C3-C4-C5 -82°; C3-C4-C5-C6 178°; C4-C5-C6-C7 60°; C5-C6-C7-C8 177° | 8.77 |

### c1cc(CCC[C@@H]2CC[C@@H]3C[C@@H]4CCC[C@H]4SCC[C@H]3C2)ns1

| conformer | shape | relative energy (kcal/mol) |
| --- | --- | --- |
| 1 | C2-C3-C4-C5 70°; C3-C4-C5-C6 56°; C4-C5-C6-C7 55°; C5-C6-C7-C8 -179° | 0.00 |
| 2 | C2-C3-C4-C5 65°; C3-C4-C5-C6 65°; C4-C5-C6-C7 -82°; C5-C6-C7-C8 -62° | 0.22 |
| 3 | C2-C3-C4-C5 69°; C3-C4-C5-C6 63°; C4-C5-C6-C7 -180°; C5-C6-C7-C8 -68° | 0.60 |
| 4 | C2-C3-C4-C5 90°; C3-C4-C5-C6 175°; C4-C5-C6-C7 58°; C5-C6-C7-C8 -178° | 1.02 |
| 5 | C2-C3-C4-C5 -62°; C3-C4-C5-C6 -82°; C4-C5-C6-C7 68°; C5-C6-C7-C8 -179° | 1.65 |

### c1cc(CCC[C@@H]2CC[C@H]3C[C@H]4CCC[C@@H]4SCC[C@@H]3C2)ns1

| conformer | shape | relative energy (kcal/mol) |
| --- | --- | --- |
| 1 | C2-C3-C4-C5 68°; C3-C4-C5-C6 55°; C4-C5-C6-C7 55°; C5-C6-C7-C8 -179°; C6 on C7 equatorial; C11 on C10 equatorial; C19 on C20 equatorial | 0.00 |
| 2 | C2-C3-C4-C5 73°; C3-C4-C5-C6 64°; C4-C5-C6-C7 173°; C5-C6-C7-C8 -172°; C6 on C7 equatorial; C11 on C10 equatorial; C19 on C20 equatorial | 0.59 |
| 3 | C2-C3-C4-C5 71°; C3-C4-C5-C6 64°; C4-C5-C6-C7 -177°; C5-C6-C7-C8 -63°; C6 on C7 equatorial; C11 on C10 equatorial; C19 on C20 equatorial | 0.66 |
| 4 | C2-C3-C4-C5 103°; C3-C4-C5-C6 -65°; C4-C5-C6-C7 -176°; C5-C6-C7-C8 -65°; C6 on C7 equatorial; C11 on C10 equatorial; C19 on C20 equatorial | 0.67 |
| 5 | C2-C3-C4-C5 85°; C3-C4-C5-C6 179°; C4-C5-C6-C7 175°; C5-C6-C7-C8 -175°; C6 on C7 equatorial; C11 on C10 equatorial; C19 on C20 equatorial | 0.81 |

### c1cc(CCC[C@@H]2CC[C@H]3C[C@H]4CCC[C@H]4SCC[C@@H]3C2)ns1

| conformer | shape | relative energy (kcal/mol) |
| --- | --- | --- |
| 1 | C2-C3-C4-C5 130°; C3-C4-C5-C6 -75°; C4-C5-C6-C7 68°; C5-C6-C7-C8 -175°; C6 on C7 equatorial; C11 on C10 equatorial; C19 on C20 equatorial | 0.00 |
| 2 | C2-C3-C4-C5 124°; C3-C4-C5-C6 -55°; C4-C5-C6-C7 -55°; C5-C6-C7-C8 -59°; C6 on C7 equatorial; C11 on C10 equatorial; C19 on C20 equatorial | 0.46 |
| 3 | C2-C3-C4-C5 -63°; C3-C4-C5-C6 -63°; C4-C5-C6-C7 179°; C5-C6-C7-C8 -65°; C6 on C7 equatorial; C11 on C10 equatorial; C19 on C20 equatorial | 0.51 |
| 4 | C2-C3-C4-C5 125°; C3-C4-C5-C6 -180°; C4-C5-C6-C7 -174°; C5-C6-C7-C8 -61°; C6 on C7 equatorial; C11 on C10 equatorial; C19 on C20 equatorial | 1.01 |
| 5 | C2-C3-C4-C5 -84°; C3-C4-C5-C6 177°; C4-C5-C6-C7 -97°; C5-C6-C7-C8 -179°; C6 on C7 equatorial; C11 on C10 equatorial; C19 on C20 equatorial | 2.55 |

### CN(C)c1cc2ccc(CO)cc2o1

| conformer | shape | relative energy (kcal/mol) |
| --- | --- | --- |
| 1 | C1-N2-C4-C5 7°; C8-C9-C10-O11 64°; C9-C10-O11-H26 49° | 0.00 |
| 2 | C1-N2-C4-C5 8°; C8-C9-C10-O11 -145°; C9-C10-O11-H26 -171° | 1.16 |
| 3 | C1-N2-C4-C5 -7°; C8-C9-C10-O11 33°; C9-C10-O11-H26 -171° | 1.50 |